## Calculated vibrations (isolated molecules, harmonic)

### CP(C)[C@]1(C)NC[C@H]2[C@H](NOC(C)(C)C)[C@H](NN)[C@H](F)[C@H]2N1, C14H31FN5OP

Harmonic vibrations (cm^-1): 26, 36, 39, 48, 61, 77, 90, 116, 126, 154, 169, 181, 195, 199, 208, 222, 224, 230, 258, 265, 275, 279, 283, 300, 305, 309, 336, 345, 346, 355, 367, 390, 411, 431, 446, 455, 470, 517, 538, 556, 595, 624, 671, 693, 718, 733, 752, 765, 771, 822, 848, 851, 873, 883, 891, 912, 914, 917, 928, 929, 936, 954, 960, 962, 968, 976, 1011, 1035, 1044, 1057, 1058, 1078, 1097, 1123, 1127, 1149, 1164, 1168, 1174, 1182, 1202, 1222, 1236, 1254, 1276, 1279, 1292, 1299, 1308, 1309, 1313, 1318, 1326, 1343, 1351, 1362, 1380, 1383, 1387, 1396, 1400, 1405, 1411, 1420, 1467, 1468, 1468, 1471, 1476, 1478, 1483, 1492, 1494, 1494, 1503, 1506, 1506, 1510, 1519, 1528, 1529, 1676, 2972, 3018, 3025, 3032, 3035, 3035, 3038, 3043, 3043, 3080, 3085, 3094, 3095, 3105, 3111, 3112, 3116, 3118, 3119, 3124, 3127, 3128, 3128, 3134, 3148, 3443, 3448, 3472, 3527, 3538, 3568
Zero-point energy: 293.0 kcal/mol
Entropy at 298.15 K (vibrations below 60 cm^-1 counted as 60): 691.9 J/(mol K)
Rotational constants (GHz): 0.358, 0.171, 0.133

### CP(C)[C@]1(C)NC[C@H]2[C@@H](N1)[C@H](F)[C@H](NN)[C@H]2NOC(C)(C)C, C14H31FN5OP

Harmonic vibrations (cm^-1): 32, 41, 47, 57, 58, 91, 103, 107, 127, 159, 166, 170, 180, 187, 207, 216, 224, 236, 246, 257, 267, 272, 273, 289, 294, 304, 326, 345, 351, 362, 365, 385, 410, 451, 462, 479, 492, 500, 521, 581, 605, 652, 690, 719, 730, 738, 762, 782, 803, 812, 827, 845, 853, 875, 886, 891, 900, 919, 925, 931, 941, 949, 961, 967, 970, 990, 1011, 1025, 1039, 1045, 1059, 1066, 1077, 1121, 1126, 1136, 1153, 1163, 1169, 1189, 1209, 1213, 1233, 1249, 1278, 1292, 1294, 1303, 1306, 1311, 1316, 1322, 1324, 1333, 1356, 1365, 1383, 1392, 1394, 1396, 1403, 1408, 1422, 1424, 1464, 1471, 1473, 1476, 1481, 1484, 1490, 1492, 1494, 1496, 1501, 1502, 1506, 1509, 1521, 1528, 1541, 1668, 2996, 3032, 3033, 3034, 3036, 3037, 3041, 3042, 3052, 3057, 3076, 3082, 3114, 3115, 3116, 3117, 3119, 3121, 3122, 3126, 3127, 3129, 3135, 3138, 3146, 3449, 3453, 3473, 3478, 3498, 3582
Zero-point energy: 293.1 kcal/mol
Entropy at 298.15 K (vibrations below 60 cm^-1 counted as 60): 690.9 J/(mol K)
Rotational constants (GHz): 0.318, 0.221, 0.168

### C[C@H](C[C@H](CN)CO)[C@H]1CCC[C@H]2NCCS[C@@H](NO)[C@H]2S1, C15H31N3O2S2

Harmonic vibrations (cm^-1): 12, 29, 31, 60, 84, 92, 101, 105, 118, 131, 148, 167, 169, 206, 214, 226, 236, 248, 250, 261, 265, 275, 281, 285, 292, 311, 318, 353, 365, 377, 409, 430, 437, 468, 486, 494, 511, 525, 572, 618, 666, 688, 699, 726, 730, 772, 803, 814, 826, 859, 869, 879, 888, 896, 920, 923, 940, 978, 992, 1003, 1019, 1031, 1038, 1049, 1060, 1066, 1073, 1085, 1096, 1110, 1111, 1120, 1130, 1156, 1166, 1173, 1174, 1189, 1199, 1219, 1230, 1238, 1242, 1253, 1270, 1276, 1289, 1299, 1305, 1311, 1333, 1335, 1336, 1343, 1350, 1363, 1374, 1382, 1383, 1389, 1390, 1392, 1396, 1401, 1402, 1413, 1416, 1419, 1439, 1471, 1480, 1486, 1490, 1492, 1497, 1497, 1501, 1505, 1505, 1508, 1514, 1663, 2974, 2987, 2998, 3005, 3010, 3018, 3019, 3020, 3023, 3030, 3032, 3039, 3049, 3052, 3062, 3065, 3067, 3072, 3074, 3077, 3082, 3103, 3109, 3112, 3114, 3476, 3505, 3547, 3595, 3830, 3861
Zero-point energy: 295.5 kcal/mol
Entropy at 298.15 K (vibrations below 60 cm^-1 counted as 60): 686.2 J/(mol K)
Rotational constants (GHz): 0.430, 0.111, 0.101

### C[C@H](C[C@H](CN)CO)[C@@H]1CCC[C@@H]2NCCS[C@@H](NO)[C@H]2S1, C15H31N3O2S2

Harmonic vibrations (cm^-1): 20, 28, 38, 46, 69, 82, 95, 118, 120, 141, 156, 173, 185, 201, 213, 219, 235, 239, 254, 259, 268, 277, 281, 288, 309, 321, 344, 369, 389, 406, 431, 458, 465, 467, 498, 514, 529, 536, 590, 603, 636, 661, 690, 694, 722, 779, 817, 830, 843, 857, 864, 870, 894, 899, 906, 934, 947, 978, 997, 1001, 1010, 1035, 1040, 1054, 1060, 1066, 1073, 1085, 1093, 1101, 1109, 1117, 1137, 1156, 1163, 1168, 1172, 1192, 1202, 1215, 1216, 1229, 1243, 1258, 1268, 1272, 1277, 1293, 1299, 1309, 1322, 1325, 1332, 1339, 1346, 1352, 1368, 1372, 1387, 1389, 1400, 1402, 1406, 1412, 1415, 1420, 1427, 1429, 1439, 1460, 1481, 1488, 1490, 1493, 1495, 1499, 1502, 1504, 1509, 1513, 1514, 1662, 2966, 2982, 2998, 3006, 3006, 3012, 3015, 3019, 3035, 3036, 3038, 3045, 3051, 3059, 3062, 3068, 3069, 3085, 3092, 3093, 3104, 3109, 3113, 3114, 3116, 3457, 3512, 3555, 3598, 3616, 3843
Zero-point energy: 295.5 kcal/mol
Entropy at 298.15 K (vibrations below 60 cm^-1 counted as 60): 682.4 J/(mol K)
Rotational constants (GHz): 0.426, 0.120, 0.109

### CC(=O)Nc1c(C(C)(C)C(=O)O)ccc(CS)c1C=O, C14H17NO4S

Harmonic vibrations (cm^-1): 36, 44, 65, 75, 85, 101, 109, 114, 131, 142, 161, 198, 204, 235, 246, 254, 270, 289, 307, 320, 327, 343, 362, 386, 394, 420, 428, 476, 522, 530, 533, 567, 597, 614, 633, 646, 669, 726, 734, 758, 776, 779, 800, 834, 855, 859, 909, 964, 971, 982, 992, 1026, 1035, 1041, 1063, 1076, 1131, 1177, 1197, 1200, 1219, 1238, 1255, 1272, 1293, 1305, 1312, 1330, 1382, 1404, 1413, 1419, 1433, 1442, 1457, 1469, 1472, 1486, 1492, 1501, 1513, 1516, 1524, 1614, 1640, 1735, 1757, 1798, 2720, 3000, 3045, 3049, 3054, 3084, 3120, 3124, 3132, 3137, 3143, 3167, 3175, 3181, 3214, 3584, 3742
Zero-point energy: 183.1 kcal/mol
Entropy at 298.15 K (vibrations below 60 cm^-1 counted as 60): 616.4 J/(mol K)
Rotational constants (GHz): 0.534, 0.227, 0.181

### C=C[C@H]1CCC[C@H](C(=O)Cc2nn[nH]n2)CC1, C12H18N4O

Harmonic vibrations (cm^-1): 25, 35, 42, 58, 75, 90, 100, 181, 216, 216, 258, 264, 278, 317, 326, 364, 379, 427, 467, 500, 512, 588, 599, 652, 682, 721, 735, 745, 797, 838, 846, 851, 895, 924, 934, 936, 974, 991, 1022, 1028, 1035, 1048, 1064, 1070, 1076, 1119, 1131, 1141, 1152, 1156, 1188, 1193, 1211, 1232, 1257, 1262, 1278, 1290, 1304, 1311, 1323, 1343, 1349, 1361, 1374, 1377, 1384, 1399, 1404, 1424, 1452, 1463, 1488, 1488, 1492, 1496, 1509, 1513, 1547, 1692, 1766, 3003, 3012, 3022, 3031, 3037, 3041, 3058, 3059, 3065, 3071, 3075, 3080, 3092, 3124, 3142, 3143, 3232, 3661
Zero-point energy: 187.3 kcal/mol
Entropy at 298.15 K (vibrations below 60 cm^-1 counted as 60): 537.7 J/(mol K)
Rotational constants (GHz): 1.026, 0.227, 0.213